**Computed conformers (isolated molecules, atoms numbered as in the SMILES, hydrogens last, ±0.004 eV)**

N#C[C@H]1C[C@@]2(S(N)(=O)=O)CC[C@H]2C[C@@H](C(N)=O)N1

conformer: shape | ΔE (eV)
1: C4-C5-S6-N7 61°; C5-S6-N7-H22 -118°; C13-C14-C15-N16 149°; C14-C15-N16-H32 3° | 0.000
2: C4-C5-S6-N7 172°; C5-S6-N7-H22 120°; C13-C14-C15-N16 146°; C14-C15-N16-H32 2° | 0.017
3: C4-C5-S6-N7 61°; C5-S6-N7-H22 -118°; C13-C14-C15-N16 100°; C14-C15-N16-H32 -4° | 0.043
4: C4-C5-S6-N7 -68°; C5-S6-N7-H22 124°; C13-C14-C15-N16 147°; C14-C15-N16-H32 174° | 0.075

OC[C@H](O)/C=C/c1ccc(Cl)cc1

1: H14-O1-C2-C3 50°; O1-C2-C3-O4 -58°; C2-C3-O4-H18 177°; C2-C3-C5-C6 -122°; C5-C6-C7-C8 -177° | 0.000
2: H14-O1-C2-C3 -54°; O1-C2-C3-O4 60°; C2-C3-O4-H18 -167°; C2-C3-C5-C6 -128°; C5-C6-C7-C8 -10° | 0.005
3: H14-O1-C2-C3 63°; O1-C2-C3-O4 55°; C2-C3-O4-H18 -36°; C2-C3-C5-C6 117°; C5-C6-C7-C8 -7°; hydrogen bond O4-H···O1 2.22 Å | 0.009
4: H14-O1-C2-C3 167°; O1-C2-C3-O4 -59°; C2-C3-O4-H18 47°; C2-C3-C5-C6 118°; C5-C6-C7-C8 10°; hydrogen bond O4-H···O1 2.24 Å | 0.021
5: H14-O1-C2-C3 43°; O1-C2-C3-O4 -56°; C2-C3-O4-H18 -73°; C2-C3-C5-C6 135°; C5-C6-C7-C8 -162°; hydrogen bond O1-H···O4 2.28 Å | 0.049

OC[C@H](O)/C=C\c1ccc(Cl)cc1

1: H14-O1-C2-C3 50°; O1-C2-C3-O4 -60°; C2-C3-O4-H18 171°; C2-C3-C5-C6 -111°; C5-C6-C7-C8 -144° | 0.000
2: H14-O1-C2-C3 -75°; O1-C2-C3-O4 -54°; C2-C3-O4-H18 38°; C2-C3-C5-C6 -143°; C5-C6-C7-C8 -38°; hydrogen bond O4-H···O1 2.21 Å | 0.023
3: H14-O1-C2-C3 -169°; O1-C2-C3-O4 60°; C2-C3-O4-H18 -52°; C2-C3-C5-C6 -147°; C5-C6-C7-C8 -36° | 0.034
4: H14-O1-C2-C3 -53°; O1-C2-C3-O4 59°; C2-C3-O4-H18 -172°; C2-C3-C5-C6 -118°; C5-C6-C7-C8 -139° | 0.040
5: H14-O1-C2-C3 -66°; O1-C2-C3-O4 -180°; C2-C3-O4-H18 178°; C2-C3-C5-C6 -112°; C5-C6-C7-C8 -142° | 0.041

C=CC1(NC[C@]23CCC[C@H]2[C@H](CC)O[C@H](C(F)(F)F)C3)CNC1

1: C1-C2-C3-N4 124°; C2-C3-N4-C5 -71°; C3-N4-C5-C6 162°; N4-C5-C6-C7 -65°; C10-C11-C12-C13 175°; C5 on C6 equatorial; C7 on C6 axial; C9 on C10 equatorial; C12 on C11 equatorial; C16 on C15 equatorial | 0.000
2: C1-C2-C3-N4 -142°; C2-C3-N4-C5 71°; C3-N4-C5-C6 -161°; N4-C5-C6-C7 173°; C10-C11-C12-C13 175°; C5 on C6 equatorial; C7 on C6 axial; C9 on C10 equatorial; C12 on C11 equatorial; C16 on C15 equatorial | 0.040
3: C1-C2-C3-N4 17°; C2-C3-N4-C5 76°; C3-N4-C5-C6 177°; N4-C5-C6-C7 169°; C10-C11-C12-C13 -63°; C5 on C6 equatorial; C7 on C6 axial; C9 on C10 equatorial; C12 on C11 equatorial; C16 on C15 equatorial | 0.063
4: C1-C2-C3-N4 -16°; C2-C3-N4-C5 -76°; C3-N4-C5-C6 176°; N4-C5-C6-C7 -66°; C10-C11-C12-C13 174°; C5 on C6 equatorial; C7 on C6 axial; C9 on C10 equatorial; C12 on C11 equatorial; C16 on C15 equatorial | 0.072
5: C1-C2-C3-N4 -142°; C2-C3-N4-C5 69°; C3-N4-C5-C6 -177°; N4-C5-C6-C7 166°; C10-C11-C12-C13 -60°; C5 on C6 equatorial; C7 on C6 axial; C9 on C10 equatorial; C12 on C11 equatorial; C16 on C15 equatorial | 0.075

COC(=O)NC(=O)NCC#N

1: C1-O2-C3-O4 0°; O2-C3-N5-C6 178°; C3-N5-C6-O7 -177°; N5-C6-N8-C9 -174°; C6-N8-C9-C10 93°; hydrogen bond N8-H···O4 1.91 Å | 0.000
2: C1-O2-C3-O4 -1°; O2-C3-N5-C6 -2°; C3-N5-C6-O7 -176°; N5-C6-N8-C9 -175°; C6-N8-C9-C10 105° | 0.194
3: C1-O2-C3-O4 0°; O2-C3-N5-C6 1°; C3-N5-C6-O7 176°; N5-C6-N8-C9 173°; C6-N8-C9-C10 -93° | 0.194

CC(C)(C)c1cccc2c1CCCCCO2

conformer: shape; ΔE (eV)
1: C1-C2-C5-C6 -125°; 0.000
2: C1-C2-C5-C6 174°; 0.130
3: C1-C2-C5-C6 -7°; 0.214
4: C1-C2-C5-C6 -7°; 0.229